Torsional profiles of pyruvic acid (CC(=O)C(=O)O), calculated (isolated molecules, the rest relaxed at each angle, atoms numbered as in the SMILES, hydrogens last, from a machine-learned potential, ±0.4 kJ/mol)

| C1-C2-C4-O5 angle (degrees) | energy (kJ/mol) |
| --- | --- |
| 0 | 0.0 |
| 30 | 1.8 |
| 60 | 6.1 |
| 90 | 9.7 |
| 120 | 9.5 |
| 150 | 7.5 |
| 180 | 6.8 |
| 210 | 7.5 |
| 240 | 9.5 |
| 270 | 9.7 |
| 300 | 6.1 |
| 330 | 1.8 |